Conformers, computed (gas phase, atoms numbered as in the SMILES, hydrogens last, ±0.004 eV)

F/C=C/C=C\C=C/Oc1ccccc1:

| conformer | shape | ΔE (eV) |
| --- | --- | --- |
| 1 | C2-C3-C4-C5 180°; C4-C5-C6-C7 -178°; C6-C7-O8-C9 -155°; C7-O8-C9-C10 -151° | 0.000 |
| 2 | C2-C3-C4-C5 43°; C4-C5-C6-C7 -175°; C6-C7-O8-C9 156°; C7-O8-C9-C10 -30° | 0.128 |

F/C=C/C=C\C=C\Oc1ccccc1:

| conformer | shape | ΔE (eV) |
| --- | --- | --- |
| 1 | C2-C3-C4-C5 180°; C4-C5-C6-C7 179°; C6-C7-O8-C9 152°; C7-O8-C9-C10 -29° | 0.000 |
| 2 | C2-C3-C4-C5 -180°; C4-C5-C6-C7 -179°; C6-C7-O8-C9 156°; C7-O8-C9-C10 152° | 0.000 |
| 3 | C2-C3-C4-C5 180°; C4-C5-C6-C7 -180°; C6-C7-O8-C9 0°; C7-O8-C9-C10 90° | 0.014 |
| 4 | C2-C3-C4-C5 -172°; C4-C5-C6-C7 44°; C6-C7-O8-C9 159°; C7-O8-C9-C10 154° | 0.129 |
| 5 | C2-C3-C4-C5 41°; C4-C5-C6-C7 -174°; C6-C7-O8-C9 -5°; C7-O8-C9-C10 103° | 0.137 |

F/C=C/C=C\C=C/c1ccc(Cl)cc1:

| conformer | shape | ΔE (eV) |
| --- | --- | --- |
| 1 | C2-C3-C4-C5 179°; C4-C5-C6-C7 172°; C6-C7-C8-C9 144° | 0.000 |
| 2 | C2-C3-C4-C5 -39°; C4-C5-C6-C7 168°; C6-C7-C8-C9 147° | 0.102 |
| 3 | C2-C3-C4-C5 -177°; C4-C5-C6-C7 51°; C6-C7-C8-C9 35° | 0.117 |

F/C=C/C=C/C=C/c1ccc(F)cc1:

| conformer | shape | ΔE (eV) |
| --- | --- | --- |
| 1 | C2-C3-C4-C5 180°; C4-C5-C6-C7 180°; C6-C7-C8-C9 -178° | 0.000 |
| 2 | C2-C3-C4-C5 -36°; C4-C5-C6-C7 180°; C6-C7-C8-C9 178° | 0.131 |
| 3 | C2-C3-C4-C5 180°; C4-C5-C6-C7 -28°; C6-C7-C8-C9 -13° | 0.142 |
| 4 | C2-C3-C4-C5 38°; C4-C5-C6-C7 32°; C6-C7-C8-C9 -165° | 0.261 |

F/C=C/C=C/C=C\c1ccc(F)cc1:

| conformer | shape | ΔE (eV) |
| --- | --- | --- |
| 1 | C2-C3-C4-C5 179°; C4-C5-C6-C7 176°; C6-C7-C8-C9 -40° | 0.000 |
| 2 | C2-C3-C4-C5 33°; C4-C5-C6-C7 -176°; C6-C7-C8-C9 41° | 0.127 |
| 3 | C2-C3-C4-C5 179°; C4-C5-C6-C7 35°; C6-C7-C8-C9 -138° | 0.164 |
| 4 | C2-C3-C4-C5 -179°; C4-C5-C6-C7 -36°; C6-C7-C8-C9 -40° | 0.165 |
| 5 | C2-C3-C4-C5 38°; C4-C5-C6-C7 40°; C6-C7-C8-C9 44° | 0.298 |

F/C=C/C=C\C=C\c1ccc(F)cc1:

| conformer | shape | ΔE (eV) |
| --- | --- | --- |
| 1 | C2-C3-C4-C5 -180°; C4-C5-C6-C7 180°; C6-C7-C8-C9 180° | 0.000 |
| 2 | C2-C3-C4-C5 -43°; C4-C5-C6-C7 174°; C6-C7-C8-C9 174° | 0.122 |
| 3 | C2-C3-C4-C5 -176°; C4-C5-C6-C7 39°; C6-C7-C8-C9 16° | 0.142 |